Distorted molecules, calculated positions (Å) and forces (eV/Å, ±0.009). Atoms in the order of the SMILES, hydrogens last

## CC#C[C@@H]1[C@H]2CCC[C@@H]12

Energy above the relaxed shape: 0.363 eV

atom x y z Fx Fy Fz
C1 -1.241 0.370 4.097 -0.003 0.045 0.007
C2 -0.943 0.365 2.667 0.000 -0.007 0.025
C3 -0.697 0.361 1.485 0.006 -0.001 -0.031
C4 -0.382 0.335 0.081 0.012 0.004 0.008
C5 0.054 -0.981 -0.529 0.004 -0.009 0.017
C6 -0.160 -1.146 -2.017 -0.020 -0.005 -0.011
C7 0.367 0.160 -2.633 0.032 -0.098 -0.037
C8 1.479 0.630 -1.682 -0.713 -5.998 0.138
C9 1.062 0.113 -0.321 0.004 -0.097 -0.020
H10 -0.384 0.718 4.671 -0.007 -0.003 -0.005
H11 -1.497 -0.630 4.443 -0.009 -0.019 0.007
H12 -2.081 1.028 4.313 0.012 -0.014 -0.007
H13 -0.974 0.996 -0.536 -0.018 0.009 -0.008
H14 0.032 -1.846 0.118 -0.009 -0.006 0.009
H15 0.434 -1.994 -2.364 -0.003 0.008 0.002
H16 -1.200 -1.339 -2.283 0.008 -0.003 0.005
H17 -0.429 0.902 -2.673 -0.006 0.022 0.004
H18 0.724 0.024 -3.653 -0.023 -0.001 0.028
H19 2.430 0.167 -1.954 -0.026 -0.106 0.002
H20 1.601 1.581 -1.704 0.765 6.287 -0.142
H21 1.785 0.058 0.478 -0.006 -0.006 0.008

## NCC(CN)CC(F)F

Energy above the relaxed shape: 1.288 eV

atom x y z Fx Fy Fz
N1 1.946 -0.522 0.818 3.451 0.791 1.755
C2 1.431 0.555 0.021 -0.300 1.782 0.869
C3 -0.060 0.443 -0.055 -1.927 1.917 0.858
C4 -0.795 0.799 1.379 5.768 -0.945 -2.333
N5 -2.118 0.893 1.270 -2.898 -2.500 -0.099
C6 -0.547 -0.870 -0.576 -2.637 -0.135 0.695
C7 -0.149 -1.186 -1.964 -1.214 -3.205 -1.698
F8 1.146 -1.621 -2.021 0.545 0.565 0.004
F9 -0.290 -0.149 -2.845 0.141 -0.460 0.631
H10 2.042 -1.320 0.231 0.216 -0.762 -0.351
H11 2.981 -0.277 1.154 -2.974 -0.799 -1.035
H12 1.636 1.531 0.534 0.064 -0.774 -0.335
H13 1.833 0.647 -0.975 0.349 -0.131 -0.433
H14 -0.445 1.275 -0.707 0.404 -0.790 0.142
H15 -0.423 -0.007 1.968 -0.236 -0.536 1.021
H16 -0.275 1.690 1.666 0.433 0.771 0.529
H17 -2.623 0.838 2.095 -0.841 -0.430 1.781
H18 -2.446 1.653 0.819 -0.963 2.895 -1.983
H19 -1.694 -0.857 -0.527 1.436 0.174 -0.339
H20 -0.338 -1.718 0.097 0.487 0.277 -0.382
H21 -0.720 -2.143 -2.384 0.694 2.294 0.703